Electron affinities of radicals, calculated (isolated molecules, 298.15 K, ±2 kJ/mol)

| radical | anion | electron affinity (kJ/mol) |
| --- | --- | --- |
| COC(=O)C1=CC(C(=O)OC)=N[N]1 | COC(=O)c1cc(C(=O)OC)[n-]n1 | 388 |
| COC(=O)C1=N[N]C(C(C)(C)C)=C1 | COC(=O)c1cc(C(C)(C)C)[n-]n1 | 327 |
| [CH2]C(=O)c1cc(C(=O)OC)n[nH]1 | [CH2-]C(=O)c1cc(C(=O)OC)n[nH]1 | 251 |
| COC(=O)C1=N[N]C(C(C)=O)=C1 | COC(=O)c1cc(C(C)=O)[n-]n1 | 391 |
| COC(=O)C1=N[N]C(C(C)C)=C1 | COC(=O)c1cc(C(C)C)[n-]n1 | 324 |